## Conformers (calculated, isolated molecules, atoms numbered as in the SMILES, hydrogens last, from a machine-learned potential, ±0.4 kJ/mol)

### C#C[C@]1(C(F)(F)C=O)C[C@](C)(S)CN[C@H]1SC

conformer	shape	ΔE (kJ/mol)
1	C2-C3-C4-F5 60°; C3-C4-C7-O8 65°; C9-C10-S12-H25 -52°; N14-C15-S16-C17 -71°; C2 on C3 axial; C4 on C3 equatorial; C11 on C10 equatorial; S12 on C10 axial; S16 on C15 axial	0.0
2	C2-C3-C4-F5 -59°; C3-C4-C7-O8 -138°; C9-C10-S12-H25 -70°; N14-C15-S16-C17 -131°; C2 on C3 axial; C4 on C3 equatorial; C11 on C10 equatorial; S12 on C10 axial; S16 on C15 axial	0.6
3	C2-C3-C4-F5 -166°; C3-C4-C7-O8 120°; C9-C10-S12-H25 158°; N14-C15-S16-C17 -58°; C2 on C3 axial; C4 on C3 equatorial; C11 on C10 equatorial; S12 on C10 axial; S16 on C15 axial	9.2
4	C2-C3-C4-F5 64°; C3-C4-C7-O8 71°; C9-C10-S12-H25 101°; N14-C15-S16-C17 -121°; C2 on C3 axial; C4 on C3 equatorial; C11 on C10 equatorial; S12 on C10 axial; S16 on C15 axial	10.2
5	C2-C3-C4-F5 57°; C3-C4-C7-O8 59°; C9-C10-S12-H25 -71°; N14-C15-S16-C17 54°; C2 on C3 axial; C4 on C3 equatorial; C11 on C10 equatorial; S12 on C10 axial; S16 on C15 axial	11.9

### C#C[C@]1(C(F)(F)C=O)C[C@](C)(S)CN[C@@H]1SC

conformer	shape	ΔE (kJ/mol)
1	C2-C3-C4-F5 -62°; C3-C4-C7-O8 129°; C9-C10-S12-H25 165°; N14-C15-S16-C17 90°; C2 on C3 axial; C4 on C3 equatorial; C11 on C10 equatorial; S12 on C10 axial; S16 on C15 equatorial	0.0
2	C2-C3-C4-F5 -71°; C3-C4-C7-O8 -82°; C9-C10-S12-H25 -45°; N14-C15-S16-C17 73°; C2 on C3 axial; C4 on C3 equatorial; C11 on C10 equatorial; S12 on C10 axial; S16 on C15 equatorial	3.4
3	C2-C3-C4-F5 179°; C3-C4-C7-O8 -69°; C9-C10-S12-H25 -70°; N14-C15-S16-C17 -63°; C2 on C3 axial; C4 on C3 equatorial; C11 on C10 equatorial; S12 on C10 axial; S16 on C15 equatorial	9.2
4	C2-C3-C4-F5 172°; C3-C4-C7-O8 -101°; C9-C10-S12-H25 -50°; N14-C15-S16-C17 65°; C2 on C3 axial; C4 on C3 equatorial; C11 on C10 equatorial; S12 on C10 axial; S16 on C15 equatorial	11.7